Enthalpies of homolysis (calculated, gas phase, 298.15 K, ±2 kJ/mol)

CC(C)CC(CN)CO

| bond | radicals formed | enthalpy of homolysis (kJ/mol) |
| --- | --- | --- |
| C-C | CC(C)C[CH]CO + [CH2]N | 348.2 |
| C-C | isopropyl radical (C[CH]C) + [CH2]C(CN)CO | 362.0 |
| C-C | CC(C)C[CH]CN + [CH2]O | 366.1 |
| C-N | [CH2]C(CO)CC(C)C + amino radical ([NH2]) | 366.4 |
| C-C | methyl radical ([CH3]) + C[CH]CC(CN)CO | 367.3 |
| C-C | [CH2]C(C)C + NC[CH]CO | 372.6 |
| C-H | CC(C)CC([CH]N)CO + hydrogen atom ([H]) | 390.4 |
| C-H | CC(C)CC([CH]O)CN + hydrogen atom ([H]) | 391.1 |
| C-H | C[C](C)CC(CN)CO + hydrogen atom ([H]) | 402.8 |
| C-O | [CH2]C(CN)CC(C)C + hydroxyl radical ([OH]) | 404.3 |
| C-H | CC(C)C[C](CN)CO + hydrogen atom ([H]) | 407.3 |
| C-H | CC(C)[CH]C(CN)CO + hydrogen atom ([H]) | 411.9 |
| N-H | CC(C)CC(C[NH])CO + hydrogen atom ([H]) | 420.4 |
| C-H | [CH2]C(C)CC(CN)CO + hydrogen atom ([H]) | 425.4 |
| O-H | CC(C)CC(CN)C[O] + hydrogen atom ([H]) | 443.0 |

CSCC(C)(C)C1CC1

| bond | radicals formed | enthalpy of homolysis (kJ/mol) |
| --- | --- | --- |
| C-S | methyl radical ([CH3]) + CC(C)(C[S])C1CC1 | 303.1 |
| C-S | C[S] + [CH2]C(C)(C)C1CC1 | 307.4 |
| C-C | [CH2]SC + C[C](C)C1CC1 | 321.3 |
| C-C | CSC[C](C)C1CC1 + methyl radical ([CH3]) | 344.2 |
| C-H | CS[CH]C(C)(C)C1CC1 + hydrogen atom ([H]) | 385.3 |
| C-H | [CH2]SCC(C)(C)C1CC1 + hydrogen atom ([H]) | 389.9 |
| C-C | CSC[C](C)C + [CH]1CC1 | 390.1 |
| C-H | [CH2]C(C)(CSC)C1CC1 + hydrogen atom ([H]) | 425.7 |
| C-H | CSCC(C)(C)[C]1CC1 + hydrogen atom ([H]) | 441.6 |
| C-H | CSCC(C)(C)C1[CH]C1 + hydrogen atom ([H]) | 451.9 |

C=CCC(C)(C)C=O

| bond | radicals formed | enthalpy of homolysis (kJ/mol) |
| --- | --- | --- |
| C-C | allyl radical ([CH2]C=C) + C[C](C)C=O | 255.8 |
| C-C | C=CC[C](C)C=O + methyl radical ([CH3]) | 320.9 |
| C-C | C=CC[C](C)C + formyl radical ([CH]=O) | 340.2 |
| C-H | C=C[CH]C(C)(C)C=O + hydrogen atom ([H]) | 362.3 |
| C-H | C=CCC(C)(C)[C]=O + hydrogen atom ([H]) | 372.9 |
| C-C | vinyl radical ([CH]=C) + [CH2]C(C)(C)C=O | 418.8 |
| C-H | [CH2]C(C)(C=O)CC=C + hydrogen atom ([H]) | 424.5 |
| C-H | C=[C]CC(C)(C)C=O + hydrogen atom ([H]) | 449.8 |
| C-H | [CH]=CCC(C)(C)C=O + hydrogen atom ([H]) | 464.3 |

CCC1CN1CCl

| bond | radicals formed | enthalpy of homolysis (kJ/mol) |
| --- | --- | --- |
| C-N | CCC1C[N]1 + [CH2]Cl | 339.3 |
| C-Cl | [CH2]N1CC1CC + chlorine atom ([Cl]) | 346.4 |
| C-C | methyl radical ([CH3]) + [CH2]C1CN1CCl | 368.9 |
| C-H | CCC1CN1[CH]Cl + hydrogen atom ([H]) | 400.5 |
| C-C | ethyl radical ([CH2]C) + ClCN1[CH]C1 | 404.2 |
| C-H | C[CH]C1CN1CCl + hydrogen atom ([H]) | 409.2 |
| C-H | [CH2]CC1CN1CCl + hydrogen atom ([H]) | 426.1 |
| C-H | CCC1[CH]N1CCl + hydrogen atom ([H]) | 440.2 |
| C-H | CC[C]1CN1CCl + hydrogen atom ([H]) | 441.8 |